Relaxed molecules, computed positions (Å). Atoms in no particular order

atom,x (Å),y (Å),z (Å)
O1,-1.376,1.105,1.919
H2,2.286,-0.322,-0.971
C3,0.274,-0.846,-1.353
O4,2.534,1.397,-2.847
C5,-0.629,0.172,1.331
O6,-0.953,-3.305,0.710
H7,0.107,2.019,3.050
H8,-0.187,2.744,1.459
H9,-2.215,-0.641,0.194
C10,-1.494,-0.998,0.927
O11,0.243,-1.966,-0.572
H12,-1.398,2.938,2.758
C13,-0.655,2.280,2.322
H14,2.069,-1.502,-2.262
H15,-2.044,-1.356,1.794
C16,-0.754,-2.184,0.362
O17,0.560,0.267,1.159
O18,-0.696,-0.201,-1.634
H19,0.946,0.464,-3.653
C20,1.710,0.518,-2.862
C21,1.669,-0.582,-1.830

Bonds of each atom but hydrogen, with their lengths:
O1: C5 1.332, C13 1.436
C3: O11 1.366, O18 1.198, C21 1.498
O4: C20 1.205
C5: O1 1.332, C10 1.510, O17 1.205
O6: C16 1.191
C10: C5 1.510, H9 1.088, H15 1.087, C16 1.508
O11: C3 1.366, C16 1.383
C13: O1 1.436, H7 1.086, H8 1.086, H12 1.084
C16: O6 1.191, C10 1.508, O11 1.383
O17: C5 1.205
O18: C3 1.198
C20: O4 1.205, H19 1.101, C21 1.509
C21: H2 1.089, C3 1.498, H14 1.092, C20 1.509

Double bonds: C3=O18, O4=C20, C5=O17, O6=C16

SMILES: COC(=O)CC(=O)OC(=O)CC=O

Atoms in the order of the SMILES: C13, O1, C5, O17, C10, C16, O6, O11, C3, O18, C21, C20, O4

atom,x (Å),y (Å),z (Å)
S1,-0.534,-1.109,1.361
C2,-0.277,-0.228,-2.234
C3,0.964,0.364,-0.314
O4,-1.951,-1.466,1.475
H5,0.768,1.643,-2.068
H6,1.636,-0.468,-0.073
C7,0.924,0.587,-1.834
H8,-0.281,-0.387,3.575
C9,-0.997,-0.527,-1.152
C10,-0.218,0.124,2.617
H11,1.277,1.244,0.240
H12,-0.571,-0.440,-3.248
H13,0.777,0.543,2.482
H14,-0.989,0.886,2.525
H15,1.849,0.274,-2.314
N16,-0.431,0.000,0.041
H17,-1.942,-1.040,-1.079

Bonds of each atom but hydrogen, with their lengths:
S1: O4 1.466, C10 1.788, N16 1.727
C2: C7 1.506, C9 1.334, H12 1.077
C3: H6 1.096, C7 1.537, H11 1.086, N16 1.485
O4: S1 1.466
C7: C2 1.506, C3 1.537, H5 1.093, H15 1.088
C9: C2 1.334, N16 1.422, H17 1.078
C10: S1 1.788, H8 1.088, H13 1.088, H14 1.088
N16: S1 1.727, C3 1.485, C9 1.422

Double bonds: S1=O4, C2=C9

SMILES: C[S@@](=O)N1C=CCC1

Atoms in the order of the SMILES: C10, S1, O4, N16, C9, C2, C7, C3

atom,x (Å),y (Å),z (Å)
H1,-0.179,0.604,0.346
O2,0.757,-1.117,-0.342
H3,1.869,3.535,-0.152
H4,2.104,1.139,-0.444
C5,-0.189,-2.043,0.139
C6,0.204,0.167,-0.580
C7,0.763,2.393,-1.533
H8,-2.055,-2.445,3.080
H9,-0.639,0.080,-1.277
H10,0.017,2.426,-2.320
H11,0.707,4.480,-1.235
C12,-1.924,-2.240,2.027
C13,-0.633,-1.758,1.542
H14,1.694,0.541,-2.049
H15,0.163,-1.595,2.262
C16,1.293,1.043,-1.167
O17,-1.743,-0.864,1.695
H18,0.300,-3.016,0.108
H19,-2.568,-2.790,1.351
C20,1.130,3.530,-0.943
H21,-1.073,-2.071,-0.510

Bonds of each atom but hydrogen, with their lengths:
O2: C5 1.408, C6 1.418
C5: O2 1.408, C13 1.499, H18 1.089, H21 1.097
C6: H1 1.093, O2 1.418, H9 1.097, C16 1.516
C7: H10 1.085, C16 1.496, C20 1.333
C12: H8 1.081, C13 1.461, O17 1.427, H19 1.084
C13: C5 1.499, C12 1.461, H15 1.086, O17 1.433
C16: H4 1.091, C6 1.516, C7 1.496, H14 1.091
O17: C12 1.427, C13 1.433
C20: H3 1.083, C7 1.333, H11 1.080

Double bond: C7=C20

SMILES: C=CCCOC[C@@H]1CO1

Atoms in the order of the SMILES: C20, C7, C16, C6, O2, C5, C13, C12, O17